# Electron affinities of radicals, calculated (isolated molecules, 298.15 K, from a machine-learned potential, ±0.5 kcal/mol)

radical	anion	electron affinity (kcal/mol)
[O]CCCOC=CC1CC1	[O-]CCCOC=CC1CC1	47.2
C[N]c1cncc(C)c1	C[N-]c1cncc(C)c1	42.1
CC(CC[NH])Cc1ccccc1	CC(CC[NH-])Cc1ccccc1	23.6
[C]#CC(C)C	[C-]#CC(C)C	65.9
[O]c1ccc(Cl)[nH]1	[O-]c1ccc(Cl)[nH]1	38.3
OC1=CC=C(Cl)[N]1	Oc1ccc(Cl)[n-]1	48.0
COC[N]c1cccc(C#N)c1	COC[N-]c1cccc(C#N)c1	56.9
O=CC1=CC(Cc2ccccc2)=N[N]1	O=Cc1cc(Cc2ccccc2)n[n-]1	84.8
CP(C)[C]1C=CC=CC1=O	CP(C)[c-]1ccccc1=O	58.4